# Molecules in contact, computed (gas phase, best geometry found, against the relaxed molecules far apart, machine-learned potential, ±0.4 kJ/mol)

| pair | energy gained on contact (kJ/mol) | closest contact |
| --- | --- | --- |
| C=CC[C@@H](C)Br with C#C | 12.9 | H···H 2.69 Å |
| Nc1ccccc1 with C=CC=O | 24.9 | H···O 2.13 Å |
| N#CNC(N)=O with Br | 29.7 | O···H 1.81 Å |
| O=C[O-] with c1ccc2ccccc2c1 | 57.6 | O···H 2.10 Å |